Computed bond strengths (gas phase, 298.15 K, from a machine-learned potential, ±2 kJ/mol)

CN(C)C1CCN(S(C)(=O)=O)C(=O)C1

bond: radicals formed, bond dissociation enthalpy (kJ/mol)
N-S: CN(C)C1CC[N]C(=O)C1 + C[S](=O)=O, 311.2
C-S: CN(C)C1CCN([S](=O)=O)C(=O)C1 + [CH3] (methyl radical), 320.8
C-N: C[N]C + CS(=O)(=O)N1CC[CH]CC1=O, 321.6
C-N: [CH3] (methyl radical) + C[N]C1CCN(S(C)(=O)=O)C(=O)C1, 324.3
C-H: CN(C)[C]1CCN(S(C)(=O)=O)C(=O)C1 + [H] (hydrogen atom), 383.3
C-H: [CH2]N(C)C1CCN(S(C)(=O)=O)C(=O)C1 + [H] (hydrogen atom), 386.7
C-H: CN(C)C1[CH]C(=O)N(S(C)(=O)=O)CC1 + [H] (hydrogen atom), 389.0
C-H: CN(C)C1C[CH]N(S(C)(=O)=O)C(=O)C1 + [H] (hydrogen atom), 394.1
C-H: CN(C)C1[CH]CN(S(C)(=O)=O)C(=O)C1 + [H] (hydrogen atom), 419.1
C-H: [CH2]S(=O)(=O)N1CCC(N(C)C)CC1=O + [H] (hydrogen atom), 435.9

CC1CCCCNC1

C-C: [CH3] (methyl radical) + [CH]1CCCCNC1, 362.2
C-H: CC1CCC[CH]NC1 + [H] (hydrogen atom), 375.0
C-H: CC1[CH]NCCCC1 + [H] (hydrogen atom), 376.4
N-H: CC1CCCC[N]C1 + [H] (hydrogen atom), 395.2
C-H: C[C]1CCCCNC1 + [H] (hydrogen atom), 396.1
C-H: CC1CC[CH]CNC1 + [H] (hydrogen atom), 401.8
C-H: CC1C[CH]CCNC1 + [H] (hydrogen atom), 403.0
C-H: CC1[CH]CCCNC1 + [H] (hydrogen atom), 404.1
C-H: [CH2]C1CCCCNC1 + [H] (hydrogen atom), 426.2

CC(C)c1cccc(C(=O)CN(C)C)c1

C-N: [CH2]C(=O)c1cccc(C(C)C)c1 + C[N]C, 304.9
C-C: CC(C)c1cccc([C]=O)c1 + [CH2]N(C)C, 312.5
C-C: [CH3] (methyl radical) + C[CH]c1cccc(C(=O)CN(C)C)c1, 321.1
C-H: CC(C)c1cccc(C(=O)[CH]N(C)C)c1 + [H] (hydrogen atom), 324.1
C-N: C[N]CC(=O)c1cccc(C(C)C)c1 + [CH3] (methyl radical), 329.5
C-H: C[C](C)c1cccc(C(=O)CN(C)C)c1 + [H] (hydrogen atom), 363.9
C-H: [CH2]N(C)CC(=O)c1cccc(C(C)C)c1 + [H] (hydrogen atom), 386.7
C-C: CC(C)c1c[c]ccc1 + CN(C)C[C]=O, 402.7
C-C: C[CH]C (isopropyl radical) + CN(C)CC(=O)c1c[c]ccc1, 422.9
C-H: [CH2]C(C)c1cccc(C(=O)CN(C)C)c1 + [H] (hydrogen atom), 424.8
C-H: CC(C)c1[c]c(C(=O)CN(C)C)ccc1 + [H] (hydrogen atom), 462.1
C-H: CC(C)c1[c]ccc(C(=O)CN(C)C)c1 + [H] (hydrogen atom), 469.1
C-H: CC(C)c1cc[c]c(C(=O)CN(C)C)c1 + [H] (hydrogen atom), 469.6
C-H: CC(C)c1c[c]cc(C(=O)CN(C)C)c1 + [H] (hydrogen atom), 470.2

C=Cn1ncnn1

C-N: [CH]=C (vinyl radical) + C1=N[N]N=N1, 476.2
C-H: [CH]=Cn1ncnn1 + [H] (hydrogen atom), 480.2
C-H: C=[C]n1ncnn1 + [H] (hydrogen atom), 480.9
C-H: C=Cn1n[c]nn1 + [H] (hydrogen atom), 508.1